**Isomers of C10H9N3O, calculated (isolated molecules, 298.15 K, from a machine-learned potential, ±0.6 kcal/mol)**

| isomer | ΔH relative to the lowest isomer listed (kcal/mol) |
| --- | --- |
| Nc1ccc(-c2nccc(O)n2)cc1 | 0.0 |
| Nc1nccc(Oc2ccccc2)n1 | 8.7 |
| N#Cc1ccc([C@@H]2C(=O)N[C@H]2N)cc1 | 23.0 |
| N#C[C@@H]1C(=O)N[C@H]1c1ccc(N)cc1 | 25.2 |
| N#Cc1ccc([C@@H]2NC(=O)[C@H]2N)cc1 | 26.9 |
| N#CC[C@@H]1C(=O)N[C@H]1c1ccncc1 | 29.8 |